# Computed enthalpies of isomers of C14H26BrF3N4OS (gas phase, 298.15 K, from a machine-learned potential, ±0.3 kcal/mol)

isomer: ΔH relative to the lowest isomer listed (kcal/mol)
C[C@H](N)[C@]1(Br)[C@@H]([C@@H](N)O)N(C(F)F)[C@@]2(SCF)CCC[C@@]12N(C)C: 0.0
C[C@H](N)[C@@]1(Br)[C@H]([C@@H](N)O)N(C(F)F)[C@@]2(SCF)CCC[C@]12N(C)C: 12.3
C[C@H](N)[C@@]1(Br)[C@H]([C@H](N)O)N(C(F)F)[C@]2(SCF)CCC[C@@]12N(C)C: 12.9
C[C@H](N)[C@]1(Br)[C@@H]([C@@H](N)O)N(C(F)F)[C@@]2(SCF)CCC[C@]12N(C)C: 15.3